Conformers, calculated (isolated molecules, atoms numbered as in the SMILES, hydrogens last, ±0.004 eV)

**C1CC([C@@H]2CC[C@H]2C2CC2)C1**

| conformer | shape | relative energy (eV) |
| --- | --- | --- |
| 1 | C2-C3-C4-C5 -74°; C6-C7-C8-C9 -161° | 0.000 |
| 2 | C2-C3-C4-C5 52°; C6-C7-C8-C9 -164° | 0.016 |
| 3 | C2-C3-C4-C5 -75°; C6-C7-C8-C9 -34° | 0.027 |
| 4 | C2-C3-C4-C5 168°; C6-C7-C8-C9 -153° | 0.028 |
| 5 | C2-C3-C4-C5 -78°; C6-C7-C8-C9 -97° | 0.059 |

**NC(=O)OB(O)[C@@H]1C[C@@H]2CCCC[C@@H]21**

| conformer | shape | relative energy (eV) |
| --- | --- | --- |
| 1 | H15-N1-C2-O3 5°; N1-C2-O4-B5 -178°; C2-O4-B5-O6 -1°; O4-B5-O6-H17 0°; O4-B5-C7-C8 -2°; hydrogen bond O6-H···O3 1.84 Å | 0.000 |
| 2 | H15-N1-C2-O3 -177°; N1-C2-O4-B5 -180°; C2-O4-B5-O6 -3°; O4-B5-O6-H17 2°; O4-B5-C7-C8 -6°; hydrogen bond O6-H···O3 1.83 Å | 0.022 |
| 3 | H15-N1-C2-O3 5°; N1-C2-O4-B5 -179°; C2-O4-B5-O6 -1°; O4-B5-O6-H17 1°; O4-B5-C7-C8 12°; hydrogen bond O6-H···O3 1.84 Å | 0.142 |
| 4 | H15-N1-C2-O3 13°; N1-C2-O4-B5 -159°; C2-O4-B5-O6 -170°; O4-B5-O6-H17 -177°; O4-B5-C7-C8 158° | 0.163 |
| 5 | H15-N1-C2-O3 168°; N1-C2-O4-B5 -159°; C2-O4-B5-O6 -171°; O4-B5-O6-H17 -177°; O4-B5-C7-C8 159° | 0.263 |

**NC(=O)OB(O)[C@@H]1C[C@@H]2CCCC[C@H]21**

| conformer | shape | relative energy (eV) |
| --- | --- | --- |
| 1 | H15-N1-C2-O3 0°; N1-C2-O4-B5 -179°; C2-O4-B5-O6 0°; O4-B5-O6-H17 0°; O4-B5-C7-C8 46°; C8 on C9 equatorial; C7 on C14 equatorial; hydrogen bond O6-H···O3 1.84 Å | 0.000 |
| 2 | H15-N1-C2-O3 -4°; N1-C2-O4-B5 -180°; C2-O4-B5-O6 -1°; O4-B5-O6-H17 1°; O4-B5-C7-C8 -96°; C8 on C9 equatorial; C7 on C14 equatorial; hydrogen bond O6-H···O3 1.84 Å | 0.000 |

**CC(=O)CC[C@@H](S)CN**

| conformer | shape | relative energy (eV) |
| --- | --- | --- |
| 1 | C1-C2-C4-C5 -173°; C2-C4-C5-C6 68°; C4-C5-C6-S7 62°; C5-C6-S7-H18 60°; C5-C6-C8-N9 175° | 0.000 |
| 2 | C1-C2-C4-C5 -166°; C2-C4-C5-C6 66°; C4-C5-C6-S7 60°; C5-C6-S7-H18 164°; C5-C6-C8-N9 176° | 0.012 |
| 3 | C1-C2-C4-C5 -173°; C2-C4-C5-C6 68°; C4-C5-C6-S7 68°; C5-C6-S7-H18 -158°; C5-C6-C8-N9 180° | 0.036 |
| 4 | C1-C2-C4-C5 156°; C2-C4-C5-C6 -89°; C4-C5-C6-S7 50°; C5-C6-S7-H18 50°; C5-C6-C8-N9 -67° | 0.050 |
| 5 | C1-C2-C4-C5 176°; C2-C4-C5-C6 -62°; C4-C5-C6-S7 -169°; C5-C6-S7-H18 -169°; C5-C6-C8-N9 -52° | 0.059 |

**CCOc1c(C)n[nH]c1C=O**

| conformer | shape | relative energy (eV) |
| --- | --- | --- |
| 1 | C1-C2-O3-C4 180°; C2-O3-C4-C5 -68°; N8-C9-C10-O11 1° | 0.000 |
| 2 | C1-C2-O3-C4 74°; C2-O3-C4-C5 69°; N8-C9-C10-O11 -1° | 0.003 |
| 3 | C1-C2-O3-C4 164°; C2-O3-C4-C5 45°; N8-C9-C10-O11 0° | 0.009 |
| 4 | C1-C2-O3-C4 60°; C2-O3-C4-C5 45°; N8-C9-C10-O11 0° | 0.013 |

**NC(=O)Cc1ccco1**

| conformer | shape | relative energy (eV) |
| --- | --- | --- |
| 1 | H10-N1-C2-O3 -180°; N1-C2-C4-C5 37°; C2-C4-C5-C6 107° | 0.000 |
| 2 | H10-N1-C2-O3 170°; N1-C2-C4-C5 111°; C2-C4-C5-C6 23° | 0.091 |
| 3 | H10-N1-C2-O3 -171°; N1-C2-C4-C5 -126°; C2-C4-C5-C6 -18° | 0.095 |